Computed conformers (isolated molecules, atoms numbered as in the SMILES, hydrogens last, from a machine-learned potential, ±0.4 kJ/mol)

**CC(C)C[C@H](C)CC1CC1**

{"conformer": "1", "shape": "C1-C2-C4-C5 178°; C2-C4-C5-C6 -178°; C4-C5-C7-C8 -177°; C5-C7-C8-C9 79°", "delta_e_kj_per_mol": 0.00}
{"conformer": "2", "shape": "C1-C2-C4-C5 -57°; C2-C4-C5-C6 -59°; C4-C5-C7-C8 -174°; C5-C7-C8-C9 148°", "delta_e_kj_per_mol": 0.18}
{"conformer": "3", "shape": "C1-C2-C4-C5 -57°; C2-C4-C5-C6 -57°; C4-C5-C7-C8 -62°; C5-C7-C8-C9 164°", "delta_e_kj_per_mol": 0.81}
{"conformer": "4", "shape": "C1-C2-C4-C5 -179°; C2-C4-C5-C6 180°; C4-C5-C7-C8 59°; C5-C7-C8-C9 89°", "delta_e_kj_per_mol": 1.81}
{"conformer": "5", "shape": "C1-C2-C4-C5 -176°; C2-C4-C5-C6 -173°; C4-C5-C7-C8 63°; C5-C7-C8-C9 -90°", "delta_e_kj_per_mol": 2.56}

**C[C@H](CBr)CCO**

{"conformer": "1", "shape": "C1-C2-C3-Br4 -68°; C1-C2-C5-C6 178°; C2-C5-C6-O7 54°; C5-C6-O7-H18 67°", "delta_e_kj_per_mol": 0.00}
{"conformer": "2", "shape": "C1-C2-C3-Br4 172°; C1-C2-C5-C6 -64°; C2-C5-C6-O7 -56°; C5-C6-O7-H18 -61°", "delta_e_kj_per_mol": 2.83}
{"conformer": "3", "shape": "C1-C2-C3-Br4 66°; C1-C2-C5-C6 -60°; C2-C5-C6-O7 -57°; C5-C6-O7-H18 -178°", "delta_e_kj_per_mol": 3.08}
{"conformer": "4", "shape": "C1-C2-C3-Br4 172°; C1-C2-C5-C6 -61°; C2-C5-C6-O7 -57°; C5-C6-O7-H18 -177°", "delta_e_kj_per_mol": 3.94}
{"conformer": "5", "shape": "C1-C2-C3-Br4 -68°; C1-C2-C5-C6 -179°; C2-C5-C6-O7 171°; C5-C6-O7-H18 173°", "delta_e_kj_per_mol": 4.63}

**C[C@H](CBr)CN(C)C**

{"conformer": "1", "shape": "C1-C2-C3-Br4 -62°; C1-C2-C5-N6 -180°; C2-C5-N6-C7 -164°", "delta_e_kj_per_mol": 0.00}
{"conformer": "2", "shape": "C1-C2-C3-Br4 67°; C1-C2-C5-N6 179°; C2-C5-N6-C7 67°", "delta_e_kj_per_mol": 1.09}
{"conformer": "3", "shape": "C1-C2-C3-Br4 -63°; C1-C2-C5-N6 -57°; C2-C5-N6-C7 168°", "delta_e_kj_per_mol": 4.47}
{"conformer": "4", "shape": "C1-C2-C3-Br4 67°; C1-C2-C5-N6 -54°; C2-C5-N6-C7 173°", "delta_e_kj_per_mol": 5.04}
{"conformer": "5", "shape": "C1-C2-C3-Br4 172°; C1-C2-C5-N6 62°; C2-C5-N6-C7 129°", "delta_e_kj_per_mol": 7.45}

**CC(CC#N)CC#N**

{"conformer": "1", "shape": "C1-C2-C3-C4 60°; C1-C2-C6-C7 175°", "delta_e_kj_per_mol": 0.00}
{"conformer": "2", "shape": "C1-C2-C3-C4 64°; C1-C2-C6-C7 63°", "delta_e_kj_per_mol": 2.34}
{"conformer": "3", "shape": "C1-C2-C3-C4 -178°; C1-C2-C6-C7 61°", "delta_e_kj_per_mol": 2.81}
{"conformer": "4", "shape": "C1-C2-C3-C4 61°; C1-C2-C6-C7 -61°", "delta_e_kj_per_mol": 5.21}
{"conformer": "5", "shape": "C1-C2-C3-C4 54°; C1-C2-C6-C7 -53°", "delta_e_kj_per_mol": 15.77}

**C[C@H](CC#N)CC(N)=O**

{"conformer": "1", "shape": "C1-C2-C3-C4 -66°; C1-C2-C6-C7 -175°; C2-C6-C7-N8 -152°; C6-C7-N8-H18 10°", "delta_e_kj_per_mol": 0.00}
{"conformer": "2", "shape": "C1-C2-C3-C4 -177°; C1-C2-C6-C7 69°; C2-C6-C7-N8 104°; C6-C7-N8-H18 -4°", "delta_e_kj_per_mol": 2.84}
{"conformer": "3", "shape": "C1-C2-C3-C4 -64°; C1-C2-C6-C7 -67°; C2-C6-C7-N8 147°; C6-C7-N8-H18 175°", "delta_e_kj_per_mol": 4.05}
{"conformer": "4", "shape": "C1-C2-C3-C4 178°; C1-C2-C6-C7 64°; C2-C6-C7-N8 -178°; C6-C7-N8-H18 -12°", "delta_e_kj_per_mol": 5.68}
{"conformer": "5", "shape": "C1-C2-C3-C4 59°; C1-C2-C6-C7 -172°; C2-C6-C7-N8 -166°; C6-C7-N8-H18 -8°", "delta_e_kj_per_mol": 6.35}